## Electron affinities of radicals (calculated, isolated molecules, 298.15 K, machine-learned potential, ±2 kJ/mol)

| radical | anion | electron affinity (kJ/mol) |
| --- | --- | --- |
| [CH2]C(=O)c1ncc(-c2ccccc2)cn1 | [CH2-]C(=O)c1ncc(-c2ccccc2)cn1 | 196.5 |
| [CH2]C(=O)c1cnc(O)nc1 | [CH2-]C(=O)c1cnc(O)nc1 | 235.8 |
| CC(=O)c1cnc([O])nc1 | CC(=O)c1cnc([O-])nc1 | 369.7 |